Calculated geometry (isolated molecules, Å, at the energy minimum)

O=C(N[C@@H](Br)C1CC1)c1ccccc1, C11H12BrNO

26
C11H12BrNO
Br -1.26 -0.47 3.22
C -0.37 -3.73 2.16
C -0.85 2.03 -1.04
H -0.24 -4.24 -0.01
H -1.72 1.64 -0.52
C -1.04 2.99 -2.03
H 2.21 3.59 -2.80
C -0.80 -2.56 1.34
C 0.70 0.62 0.38
C -0.25 -1.22 1.66
H -1.13 -0.26 0.04
H 1.17 -3.27 0.62
O 1.74 0.60 1.02
H 0.77 -1.27 2.03
N -0.29 -0.32 0.58
H -0.08 4.29 -3.44
C 0.43 1.63 -0.68
C 0.14 -3.58 0.75
H 0.32 -3.53 2.97
C 0.07 3.55 -2.67
H -1.82 -2.56 0.98
C 1.54 2.21 -1.31
H -2.03 3.31 -2.29
H 2.52 1.90 -1.00
H -1.09 -4.50 2.36
C 1.35 3.16 -2.31

Rotational constants (GHz): 0.963, 0.251, 0.227

O=C(N[C@@H](C(=O)O)C1CC1)c1ccccc1, C12H13NO3

29
C12H13NO3
H -1.52 0.16 1.50
C 1.16 1.93 3.64
H -0.41 1.42 -3.72
C 0.93 0.38 0.22
H 1.63 -1.10 -1.70
O -0.51 -3.15 -0.65
H 1.91 2.43 4.24
C -0.12 1.73 4.15
O 1.90 0.86 -0.35
H -0.36 2.07 5.14
H -2.07 0.94 3.76
C 0.55 -1.19 -1.59
H -2.19 -0.39 -3.62
H -0.35 1.43 -1.90
C 0.17 -2.65 -1.52
C 0.53 0.83 1.59
N 0.15 -0.58 -0.34
C -0.13 -0.58 -2.81
C -0.53 0.86 -2.80
C 1.48 1.49 2.36
O 0.67 -3.35 -2.55
H -2.09 -0.35 -1.80
H -0.44 -1.14 0.25
C -1.08 1.08 3.38
H 0.36 -4.25 -2.45
H 0.23 -0.98 -3.74
H 2.46 1.65 1.94
C -0.76 0.64 2.10
C -1.58 -0.21 -2.74

Rotational constants (GHz): 1.022, 0.285, 0.270

O=C(NC(C1CC1)C1CC1)c1ccccc1, C14H17NO

33
C14H17NO
H -0.85 2.68 -1.55
H 0.90 -2.13 -4.02
H -1.68 0.58 2.13
O 1.86 0.54 0.43
N -0.29 -0.03 -0.03
H -0.26 1.60 -3.74
H 2.46 -0.29 2.73
H 1.49 -0.45 -3.65
H -0.58 -2.05 -2.02
H -2.25 -0.03 -2.04
H -2.02 1.34 -4.10
H -1.14 -0.41 0.34
H 2.06 -0.52 5.17
C 1.47 -0.17 3.14
H 1.74 -2.90 -1.77
C -0.13 0.03 -1.48
C 1.11 -1.38 -3.27
H -2.08 0.37 4.55
H -0.22 -0.18 6.08
C -1.25 1.43 -3.35
C -0.86 0.31 2.79
C 0.74 0.23 0.81
H 0.71 0.71 -1.66
C 0.42 0.12 2.27
C 0.22 -1.32 -2.06
C 1.62 -1.84 -1.92
C -1.61 2.08 -2.04
C -1.09 0.21 4.16
H -2.62 2.44 -1.91
C -1.38 0.60 -2.10
H 2.32 -1.21 -1.41
C 1.24 -0.29 4.51
C -0.04 -0.10 5.01

Rotational constants (GHz): 1.010, 0.283, 0.242

O=C(N[C@@H](CO)C1CC1)c1ccccc1, C12H15NO2

30
C12H15NO2
H 1.33 -1.23 -3.10
C 0.24 -3.88 -0.50
H -2.00 3.19 0.44
C -0.50 1.81 1.96
H -0.71 -2.25 0.52
O -0.08 0.59 -2.13
C -0.02 -0.13 -1.14
H -0.47 3.40 3.51
O -1.49 2.85 -1.47
C 0.77 1.72 2.75
C 0.04 3.03 2.64
C -1.69 2.34 -0.18
C 0.31 -1.59 -1.26
H 0.75 1.21 3.70
H 1.69 1.61 2.20
H 0.48 3.79 2.01
C 1.05 -1.98 -2.38
C 1.40 -3.32 -2.54
H 0.42 2.30 0.10
H -2.49 1.60 -0.15
H -1.39 1.37 2.40
C -0.10 -2.54 -0.33
H 1.98 -3.62 -3.40
C -0.44 1.73 0.46
C 1.00 -4.26 -1.61
N -0.25 0.32 0.12
H 1.26 -5.30 -1.74
H -1.02 2.16 -1.97
H -0.08 -4.61 0.22
H 0.01 -0.29 0.88

Rotational constants (GHz): 1.117, 0.315, 0.266

O=C(N[C@@H](CO)c1ccccc1)c1ccccc1, C15H15NO2

33
C15H15NO2
H -1.57 -1.66 0.73
H 4.71 1.50 2.13
H 3.45 1.52 0.00
C -1.53 -1.46 -1.42
C 1.53 1.33 0.94
H 0.62 3.50 -0.02
H -0.59 2.36 -2.26
C -2.82 -3.93 -1.44
H -3.31 -4.89 -1.45
O -0.23 3.13 -1.79
C 2.92 1.44 0.94
C 1.56 1.21 3.36
C -1.82 -2.11 -0.22
H -2.69 -3.84 0.70
N -0.11 0.21 -0.41
O -0.98 0.60 -2.46
C -1.91 -2.04 -2.62
C 0.01 2.72 -0.47
C 0.77 1.39 -0.36
H 1.03 1.12 4.29
C -0.86 -0.13 -1.48
H 0.09 -0.51 0.26
C -2.46 -3.35 -0.23
H -0.22 1.15 2.17
C 0.86 1.22 2.16
H -2.82 -3.73 -3.58
C 3.63 1.43 2.14
C -2.54 -3.28 -2.64
H -1.70 -1.51 -3.54
H -0.92 2.64 0.11
C 2.95 1.31 3.35
H 1.47 1.35 -1.19
H 3.50 1.30 4.28

Rotational constants (GHz): 0.721, 0.224, 0.184

O=C(N[C@@H](Cl)C(F)(F)F)c1ccccc1, C9H7ClF3NO

22
C9H7ClF3NO
H 4.16 -1.05 0.93
C -1.99 1.69 -0.98
F -3.69 1.19 0.58
H -0.61 -1.85 -0.09
C 0.42 -1.65 0.16
H -1.56 -0.06 0.07
H 3.15 -3.26 1.36
Cl -2.89 1.06 -2.40
C 0.99 -0.40 -0.07
H 0.76 -3.65 0.84
C -2.99 2.20 0.05
O 0.75 1.68 -1.21
H -1.38 2.52 -1.33
C 2.54 -2.46 0.96
F -3.84 3.07 -0.46
C 1.20 -2.68 0.67
H 2.76 0.79 -0.01
C 2.34 -0.19 0.20
F -2.33 2.79 1.05
N -1.14 0.72 -0.41
C 3.11 -1.21 0.72
C 0.22 0.75 -0.63

Rotational constants (GHz): 1.116, 0.254, 0.251